Bond lengths and angles (calculated, gas phase, atoms numbered as in the SMILES, hydrogens last)

**C[C@@H]1CCN[C@]2(/C=N/O)OC[C@@H]2[C@](CO)(S(=O)(=O)CC=O)C1**

{"bond": "C1-C2", "length_angstrom": 1.526}
{"bond": "C2-C3", "length_angstrom": 1.526}
{"bond": "C3-C4", "length_angstrom": 1.518}
{"bond": "C4-N5", "length_angstrom": 1.468}
{"bond": "N5-C6", "length_angstrom": 1.425}
{"bond": "C6-C7", "length_angstrom": 1.501}
{"bond": "C7=N8", "length_angstrom": 1.271}
{"bond": "N8-O9", "length_angstrom": 1.394}
{"bond": "C6-O10", "length_angstrom": 1.457}
{"bond": "O10-C11", "length_angstrom": 1.451}
{"bond": "C11-C12", "length_angstrom": 1.530}
{"bond": "C12-C13", "length_angstrom": 1.524}
{"bond": "C13-C14", "length_angstrom": 1.539}
{"bond": "C14-O15", "length_angstrom": 1.414}
{"bond": "C13-S16", "length_angstrom": 1.834}
{"bond": "S16=O17", "length_angstrom": 1.439}
{"bond": "S16=O18", "length_angstrom": 1.438}
{"bond": "S16-C19", "length_angstrom": 1.782}
{"bond": "C19-C20", "length_angstrom": 1.516}
{"bond": "C20=O21", "length_angstrom": 1.204}
{"bond": "C13-C22", "length_angstrom": 1.551}
{"bond": "C22-C2", "length_angstrom": 1.545}
{"bond": "C12-C6", "length_angstrom": 1.554}

{"angle": "C1-C2-C3", "value_degrees": 109.5}
{"angle": "C1-C2-C22", "value_degrees": 109.6}
{"angle": "C3-C2-C22", "value_degrees": 113.0}
{"angle": "C2-C3-C4", "value_degrees": 113.7}
{"angle": "C3-C4-N5", "value_degrees": 112.2}
{"angle": "C4-N5-C6", "value_degrees": 116.9}
{"angle": "N5-C6-C7", "value_degrees": 107.5}
{"angle": "N5-C6-O10", "value_degrees": 114.8}
{"angle": "N5-C6-C12", "value_degrees": 119.3}
{"angle": "C7-C6-O10", "value_degrees": 109.2}
{"angle": "C7-C6-C12", "value_degrees": 115.5}
{"angle": "O10-C6-C12", "value_degrees": 89.5}
{"angle": "C6-C7-N8", "value_degrees": 120.5}
{"angle": "C7-N8-O9", "value_degrees": 111.4}

**C[C@@H]1CCN[C@@]2(S(N)(=O)=O)CCNC[C@@H]12**

{"bond": "C1-C2", "length_angstrom": 1.525}
{"bond": "C2-C3", "length_angstrom": 1.524}
{"bond": "C3-C4", "length_angstrom": 1.511}
{"bond": "C4-N5", "length_angstrom": 1.458}
{"bond": "N5-C6", "length_angstrom": 1.463}
{"bond": "C6-S7", "length_angstrom": 1.822}
{"bond": "S7-N8", "length_angstrom": 1.642}
{"bond": "S7=O9", "length_angstrom": 1.434}
{"bond": "S7=O10", "length_angstrom": 1.431}
{"bond": "C6-C11", "length_angstrom": 1.539}
{"bond": "C11-C12", "length_angstrom": 1.531}
{"bond": "C12-N13", "length_angstrom": 1.456}
{"bond": "N13-C14", "length_angstrom": 1.457}
{"bond": "C14-C15", "length_angstrom": 1.540}
{"bond": "C15-C2", "length_angstrom": 1.541}
{"bond": "C15-C6", "length_angstrom": 1.543}

{"angle": "C1-C2-C3", "value_degrees": 109.8}
{"angle": "C1-C2-C15", "value_degrees": 111.6}
{"angle": "C3-C2-C15", "value_degrees": 110.5}
{"angle": "C2-C3-C4", "value_degrees": 110.6}
{"angle": "C3-C4-N5", "value_degrees": 109.3}
{"angle": "C4-N5-C6", "value_degrees": 115.1}
{"angle": "N5-C6-S7", "value_degrees": 100.5}
{"angle": "N5-C6-C11", "value_degrees": 113.3}
{"angle": "N5-C6-C15", "value_degrees": 111.5}
{"angle": "S7-C6-C11", "value_degrees": 107.7}
{"angle": "S7-C6-C15", "value_degrees": 111.6}
{"angle": "C11-C6-C15", "value_degrees": 111.7}
{"angle": "C6-S7-N8", "value_degrees": 102.3}
{"angle": "C6-S7-O9", "value_degrees": 105.3}